Computed geometry (isolated molecules, Å, at the energy minimum)

C=Cc1cc(CN)nc(C#N)n1, C8H8N4:

Rotational constants (GHz): 1.058, 0.803, 0.460

20
C8H8N4
H 2.92 1.97 2.25
C -0.55 -0.00 -1.06
H 0.96 1.43 -0.46
C 0.40 0.54 -0.20
N -0.04 -1.20 1.35
C -1.75 0.15 -3.21
C -1.64 -2.84 0.82
H 1.38 2.43 2.03
H 2.50 -0.26 1.95
H -2.32 -0.74 -2.97
H -0.27 1.51 -2.59
C 1.64 0.40 2.02
N -2.22 -3.80 1.11
H 1.20 0.25 3.01
C -0.84 0.62 -2.35
C 0.63 -0.09 1.01
N 2.07 1.76 1.73
N -1.22 -1.12 -0.73
H -1.94 0.64 -4.15
C -0.92 -1.64 0.45

N/C=C\C=C\C1CC1, C7H11N:

Rotational constants (GHz): 5.448, 0.854, 0.776

19
C7H11N
C -2.35 0.70 -0.13
H 2.09 1.72 -1.03
C -2.78 -0.73 -0.31
H 3.70 1.57 -1.42
C 3.01 0.09 -0.22
H -2.31 -0.34 1.80
C -1.85 -0.34 0.82
H -0.25 -1.77 1.24
H -3.08 1.41 0.23
C 1.96 -0.59 0.27
H 3.99 -0.36 -0.18
H -2.34 -1.28 -1.13
H 2.15 -1.57 0.70
H -1.66 1.10 -0.86
C 0.59 -0.10 0.30
C -0.44 -0.79 0.80
N 2.99 1.38 -0.73
H 0.39 0.88 -0.11
H -3.80 -0.99 -0.06

C[S@](=O)CCOc1ccccc1, C9H12O2S:

Rotational constants (GHz): 2.073, 0.373, 0.355

24
C9H12O2S
H 0.81 -2.18 -1.14
O 0.02 0.17 -0.74
H -2.01 0.15 1.08
C -1.54 -3.20 1.09
C -0.54 -0.89 -0.10
H 3.61 1.81 0.25
H 0.60 2.09 -2.20
C -0.00 -2.14 -0.42
C -0.53 1.45 -0.46
C -2.07 -1.96 1.41
H -0.48 1.68 0.61
H -1.57 1.49 -0.78
H -0.32 3.38 -1.38
C 0.28 2.47 -1.23
H -2.88 -1.89 2.12
C -0.50 -3.28 0.17
H -0.08 -4.25 -0.08
C 2.69 1.56 -0.28
H 2.91 1.24 -1.29
H 2.13 0.80 0.26
O 1.27 3.33 1.07
C -1.58 -0.80 0.82
S 1.73 3.08 -0.32
H -1.93 -4.10 1.56

C=CCNc1cc(S(=O)(=O)c2c[nH]nn2)cc(N)c1CCO, C13H17N5O3S:

Rotational constants (GHz): 0.386, 0.175, 0.145

39
C13H17N5O3S
H 3.93 2.63 0.16
O 3.04 2.63 0.51
H 1.43 -2.96 2.40
C -0.54 -0.87 -1.07
C -0.61 0.13 -2.02
C -3.50 -3.06 -0.07
S -1.16 -2.46 -1.47
H -5.57 -2.91 0.39
H -1.00 -0.08 -3.00
H 0.39 -0.81 2.88
C -0.16 1.41 -1.67
N -4.91 -1.69 -1.11
O -1.07 -2.64 -2.89
N -4.77 -2.63 -0.15
H 2.39 3.13 -1.40
H 1.73 1.55 1.75
O -0.62 -3.42 -0.57
H 0.62 3.20 1.07
C 0.34 1.66 -0.39
H -3.15 -3.81 0.62
N 0.99 0.87 1.80
C 2.35 -2.43 2.17
H 3.19 -3.02 1.86
N -0.18 2.41 -2.65
C 2.20 3.39 -0.36
H 1.55 0.24 3.67
H 0.06 -1.50 0.88
C 0.76 3.06 -0.01
C -0.02 -0.67 0.20
C 1.29 -0.22 2.71
H 3.35 -0.60 2.01
C -2.86 -2.35 -1.04
C 0.45 0.61 0.54
H -0.31 3.35 -2.30
C 2.42 -1.10 2.27
H 0.11 3.79 -0.49
H -0.82 2.22 -3.40
H 2.38 4.46 -0.23
N -3.75 -1.52 -1.65

NCCOC(=O)[C@H](O)C=O, C5H9NO4:

Rotational constants (GHz): 2.096, 0.975, 0.745

19
C5H9NO4
O 1.17 0.81 -2.97
H -0.85 -2.33 1.06
O 1.80 -0.48 -0.71
C -0.05 -1.62 0.92
H -1.50 0.59 1.41
C 0.13 0.53 -2.08
C -0.40 1.84 -1.50
H 1.99 0.56 -2.52
H 0.24 -1.18 2.96
H -0.10 2.72 -2.10
H 0.82 0.08 1.88
H 0.91 -2.13 0.79
C -0.00 -0.63 2.05
H -0.69 0.04 -2.60
H -1.31 0.60 3.02
C 0.62 -0.36 -0.96
O -0.38 -0.93 -0.31
O -1.07 1.94 -0.51
N -1.31 -0.00 2.21